Distorted molecules: calculated positions (Å) and forces (meV/Å, ±9); atoms in the order of the SMILES, hydrogens last

COCC(=O)N(C)CCCO

Energy above the relaxed shape: 4945 meV

atom,x (Å),y (Å),z (Å),Fx (meV/Å),Fy (meV/Å),Fz (meV/Å)
C1,-1.295,-0.981,-3.756,6621,4880,-5777
O2,-0.559,-0.095,-2.873,-655,-2022,777
C3,-0.402,-0.855,-1.644,1495,2456,-391
C4,0.332,0.099,-0.622,-670,-3736,-420
O5,0.534,1.217,-0.939,609,3121,-700
N6,0.771,-0.470,0.535,-2968,-2972,-919
C7,0.284,-1.898,0.972,7161,3798,772
C8,1.365,0.315,1.506,5416,1377,-2074
C9,0.563,0.987,2.474,-9955,-5339,-3555
C10,-0.516,1.979,1.778,7015,4750,9634
O11,0.196,2.981,1.120,561,538,-1242
H12,-2.094,-1.249,-3.359,-7341,-2185,3486
H13,-0.732,-1.861,-4.032,477,-150,-100
H14,-1.523,-0.340,-4.782,584,-1680,2712
H15,-1.318,-1.130,-1.195,-1405,-309,190
H16,0.172,-1.741,-1.837,428,-509,-89
H17,-0.220,-1.811,1.856,-1453,-113,1999
H18,-0.129,-2.284,0.185,-3027,-2326,-3899
H19,1.301,-2.421,1.059,-1625,330,502
H20,1.964,1.157,0.845,-1292,-1749,1768
H21,2.201,-0.308,1.903,-526,536,328
H22,1.031,1.430,3.117,5493,5404,6621
H23,-0.066,0.180,3.265,1348,1771,-2442
H24,-1.115,1.560,1.238,-6742,-4946,-6007
H25,-1.119,2.465,2.760,1492,-994,-2824
H26,0.556,2.660,0.235,-1044,69,1650

COCCC(=O)O/N=C\c1cccs1

Energy above the relaxed shape: 2648 meV

atom,x (Å),y (Å),z (Å),Fx (meV/Å),Fy (meV/Å),Fz (meV/Å)
C1,4.679,2.711,-0.631,-888,1398,-4514
O2,3.760,1.693,-0.642,-571,-2865,-380
C3,2.414,1.998,-0.323,2964,916,4853
C4,1.527,0.859,-0.298,2331,-4674,136
C5,0.182,1.128,0.235,6179,-7885,-4080
O6,-0.159,2.153,0.457,-4549,10027,3181
O7,-0.597,0.080,0.231,-4761,-1487,1250
N8,-0.225,-1.139,-0.251,2112,-1075,-581
C9,-1.124,-2.060,-0.171,1060,419,-91
C10,-2.442,-1.990,0.257,-3758,-909,1243
C11,-3.338,-3.159,0.278,2280,4300,-226
C12,-4.619,-2.821,0.657,373,1324,723
C13,-4.716,-1.511,1.029,-2321,2997,1354
S14,-3.298,-0.510,0.860,-20,-2988,-702
H15,4.660,3.191,0.278,710,1094,2239
H16,5.651,2.348,-1.042,-763,171,944
H17,4.322,3.520,-1.435,787,-1160,1472
H18,2.147,2.749,-0.946,-1390,2510,-1775
H19,2.443,2.376,0.804,-245,-54,-2101
H20,1.490,0.357,-1.266,-454,222,-250
H21,2.046,-0.040,0.281,-1030,1897,-717
H22,-0.801,-3.060,-0.460,269,399,-228
H23,-2.998,-4.063,-0.085,552,-1794,-541
H24,-5.431,-3.454,0.781,-1174,-1186,-7
H25,-5.676,-0.948,1.477,2307,-1597,-1202

CSC(=O)C(=O)[Si](C)(C)C

Energy above the relaxed shape: 6526 meV

atom,x (Å),y (Å),z (Å),Fx (meV/Å),Fy (meV/Å),Fz (meV/Å)
C1,3.306,-0.702,-2.414,7787,2780,1632
S2,3.172,-1.032,-0.450,-1888,1641,-4321
C3,1.462,-0.450,-0.722,-1825,2368,-2755
O4,0.832,0.158,-1.814,3497,-3750,6386
C5,0.813,-0.524,0.761,-6236,2667,-7716
O6,1.511,-0.612,1.644,4029,-1101,5451
Si7,-1.147,0.206,0.588,985,-200,4817
C8,-2.301,-0.950,-0.301,-1003,7098,-986
C9,-1.195,2.130,0.144,3813,-3309,4977
C10,-1.605,-0.010,2.551,1905,5265,6
H11,2.528,-1.138,-2.923,-1219,-1452,-1093
H12,3.474,0.436,-2.772,-1069,-2386,1561
H13,4.607,-1.017,-2.563,-4249,40,-125
H14,-3.340,-0.510,-0.091,1449,-786,-871
H15,-1.808,-0.668,-1.223,-974,-1020,-1220
H16,-2.169,-1.829,0.083,672,-5266,1597
H17,-2.144,2.281,0.348,-4571,1559,-55
H18,-0.533,2.616,0.902,-620,-332,-546
H19,-0.721,2.078,-0.714,1310,795,-4729
H20,-1.514,-0.870,3.071,399,-3514,825
H21,-0.918,0.694,3.398,-1745,-1411,-2786
H22,-2.619,0.317,2.734,-448,312,-50

ClC/C(=C/c1ccc(Cl)cc1)C1CC1

Energy above the relaxed shape: 5341 meV

atom,x (Å),y (Å),z (Å),Fx (meV/Å),Fy (meV/Å),Fz (meV/Å)
Cl1,-1.653,0.347,3.841,-383,379,836
C2,-0.155,-0.356,3.263,-5597,-4470,-5464
C3,-0.318,-0.195,1.602,2785,451,2402
C4,0.606,0.583,0.985,254,307,4020
C5,0.775,1.063,-0.303,-2920,-1655,-4519
C6,2.053,1.173,-0.823,-1971,2076,-5106
C7,2.176,1.603,-2.283,-6244,-3412,8718
C8,0.990,1.675,-2.863,1270,2171,-6904
Cl9,1.218,2.176,-4.674,-5,-115,654
C10,-0.307,1.586,-2.627,1038,-3608,9453
C11,-0.467,1.046,-1.200,5539,3170,-2316
C12,-1.326,-1.034,0.997,2036,-362,-2034
C13,-1.093,-2.471,1.020,-6794,-1655,-2733
C14,-1.036,-1.801,-0.424,620,563,5475
H15,-0.174,-1.461,3.527,171,1482,-293
H16,0.634,0.103,3.552,4947,3133,2141
H17,1.376,1.095,1.596,-497,-753,414
H18,2.949,1.074,-0.336,1710,-286,1669
H19,3.050,1.811,-2.551,6695,1618,-3154
H20,-1.187,1.604,-3.063,-3267,642,-3220
H21,-1.367,1.100,-0.717,-2210,-356,929
H22,-2.280,-0.623,1.148,-1473,-191,-91
H23,-2.138,-3.104,1.105,2848,1390,174
H24,-0.274,-3.017,1.283,2207,-727,1033
H25,-0.052,-1.863,-0.773,1139,620,-633
H26,-1.822,-1.803,-1.072,-1901,-409,-1451

O=C(/C=C\Cc1ccccc1)OCCCO

Energy above the relaxed shape: 2325 meV

atom,x (Å),y (Å),z (Å),Fx (meV/Å),Fy (meV/Å),Fz (meV/Å)
O1,1.011,0.062,0.592,-24,1150,277
C2,0.620,1.234,0.585,202,-2164,-345
C3,-0.485,1.727,-0.177,-2298,-3315,-4350
C4,-1.115,0.972,-1.266,236,5930,4743
C5,-0.795,-0.314,-1.697,163,-4811,-213
C6,-1.971,-1.370,-1.268,4496,2434,3996
C7,-1.891,-1.765,0.137,-1013,1187,-3434
C8,-2.889,-2.574,0.556,-1093,-1361,-2170
C9,-3.830,-3.174,-0.311,315,2402,-3196
C10,-3.831,-2.729,-1.721,411,-743,4055
C11,-2.902,-1.788,-2.116,-326,-980,-1664
O12,1.137,2.206,1.297,75,1132,788
C13,2.168,1.904,2.194,1975,-969,1678
C14,3.534,2.166,1.570,546,2811,1255
C15,3.801,1.414,0.343,3961,-2408,-1034
O16,3.886,-0.064,0.620,2911,3100,-830
H17,-0.868,2.670,0.065,-435,1158,219
H18,-2.022,1.525,-1.627,940,-825,-100
H19,0.196,-0.703,-1.329,-1222,533,-141
H20,-0.763,-0.395,-2.759,-40,191,-1038
H21,-1.166,-1.328,0.771,667,180,464
H22,-2.916,-2.963,1.485,62,-769,3310
H23,-4.624,-3.792,0.061,32,-333,41
H24,-4.508,-3.114,-2.404,-1228,-745,-1049
H25,-2.703,-1.531,-3.145,-716,113,-328
H26,2.192,0.825,2.448,-587,558,-39
H27,2.084,2.484,3.157,-383,-405,-1264
H28,3.607,3.254,1.313,-376,-565,-87
H29,4.353,2.131,2.338,-818,-764,-589
H30,4.889,1.642,-0.094,-2404,-238,1001
H31,3.104,1.633,-0.447,-442,-132,-284
H32,3.010,-0.274,0.695,-3590,-1351,326

C[S@@](=O)[C@H](C=O)/C=C\c1ccc(N)cc1

Energy above the relaxed shape: 2430 meV

atom,x (Å),y (Å),z (Å),Fx (meV/Å),Fy (meV/Å),Fz (meV/Å)
C1,-1.141,1.831,3.527,960,-1759,740
S2,0.655,1.663,2.931,-2268,1249,19
O3,1.374,1.191,4.119,654,-618,413
C4,0.292,0.242,1.814,2688,186,2251
C5,-0.285,-0.871,2.743,13689,7033,706
O6,-1.206,-1.330,2.441,-15183,-7591,-3527
C7,1.719,-0.116,1.330,-2177,-103,-2882
C8,1.953,-0.355,-0.009,-1732,597,2865
C9,1.010,-0.388,-1.083,-1856,-269,-2792
C10,-0.371,-0.875,-0.979,2258,524,-696
C11,-1.216,-0.908,-2.073,1188,3,100
C12,-0.780,-0.474,-3.354,-719,-35,434
N13,-1.655,-0.522,-4.419,-1821,135,4301
C14,0.475,0.052,-3.523,2679,-493,3613
C15,1.442,0.019,-2.398,-5080,-895,368
H16,-1.773,1.974,2.664,-316,6,-77
H17,-1.372,0.862,4.109,262,1374,-1132
H18,-1.226,2.623,4.260,239,366,-195
H19,-0.424,0.552,1.072,-45,8,-314
H20,0.426,-1.281,3.413,944,-256,1698
H21,2.543,-0.033,1.985,507,-49,802
H22,2.932,-0.453,-0.294,2392,-250,-603
H23,-0.622,-1.341,-0.049,-542,-60,269
H24,-2.168,-1.379,-1.953,-539,-67,-102
H25,-1.288,-0.476,-5.262,1921,192,-4561
H26,-2.434,-1.126,-4.323,-456,-346,-4
H27,0.849,0.457,-4.416,87,312,-1247
H28,2.357,0.464,-2.501,2268,807,-446